**Computed electron affinities of radicals (isolated molecules, 298.15 K, ±0.5 kcal/mol)**

| radical | anion | electron affinity (kcal/mol) |
| --- | --- | --- |
| [NH]C(=O)C1CCN=N1 | [NH-]C(=O)C1CCN=N1 | 75.2 |
| NC(=O)[C]1CCN=N1 | NC(=O)[C-]1CCN=N1 | 46.9 |